Geometry of COCCC(=O)C(=O)Cc1ccc(Cl)cc1, C12H13ClO3 (calculated, isolated molecules, Å, at the energy minimum)

29
COCCC(=O)C(=O)Cc1ccc(Cl)cc1 C12H13ClO3
H 2.91 0.57 -1.95
H -0.08 1.05 -2.32
H 3.36 -0.25 0.36
O 1.16 -2.59 -0.02
C 1.19 -0.97 1.72
C -2.34 1.58 0.75
C 1.68 -1.58 0.40
H 1.21 2.28 -2.26
O 1.26 0.88 -0.74
H -0.41 -2.35 1.98
H -2.93 -0.71 -1.68
O 1.95 -0.31 2.39
C -2.84 1.02 -0.41
C -1.18 -0.49 1.23
C -0.24 -1.28 2.11
C -1.51 0.82 1.57
C 2.79 -0.86 -0.33
C -2.53 -0.29 -0.77
H -1.44 -2.05 -0.22
Cl -3.85 1.96 -1.45
H -2.60 2.59 1.02
C -1.70 -1.04 0.06
C 0.53 1.67 -1.66
H -0.12 2.32 -1.08
H 3.43 -1.61 -0.80
H -0.36 -1.01 3.15
H 1.61 -0.63 -2.11
C 2.15 0.00 -1.40
H -1.11 1.25 2.48

Rotational constants (GHz): 0.803, 0.313, 0.274